Calculated conformers of O=C(N[C@@]12CCCCC[C@@H]1[C@@H]1CCCN[C@H]1C2)N1CCCN1 (isolated molecules, atoms numbered as in the SMILES, hydrogens last, from a machine-learned potential, ±0.1 kcal/mol):

conformer: shape | relative energy (kcal/mol)
1: O1-C2-N3-C4 -8°; C2-N3-C4-C5 69°; O1-C2-N18-C19 -20°; C10 on C11 equatorial; C17 on C16 equatorial | 0.00
2: O1-C2-N3-C4 -9°; C2-N3-C4-C5 70°; O1-C2-N18-C19 -19°; C10 on C11 equatorial; C17 on C16 equatorial | 0.65
3: O1-C2-N3-C4 11°; C2-N3-C4-C5 60°; O1-C2-N18-C19 138°; C10 on C11 equatorial; C17 on C16 equatorial | 3.47
4: O1-C2-N3-C4 -9°; C2-N3-C4-C5 69°; O1-C2-N18-C19 29° | 4.06
5: O1-C2-N3-C4 5°; C2-N3-C4-C5 61°; O1-C2-N18-C19 31° | 4.70